Reaction energies, computed (isolated molecules, 298.15 K, ±3 kJ/mol)

reaction	ΔH (kJ/mol)
COC(=O)CCc1cccc(S)c1 + O[N+](=O)[O-] → COC(=O)CCc1cc(S)cc([N+](=O)[O-])c1 + O	-127
COC(=O)CCc1cccc(S)c1 + ClCl → COC(=O)CCc1cc(S)ccc1Cl + Cl	-125
COC(=O)CCc1cccc(S)c1 + O → CO + O=C(O)CCc1cccc(S)c1	21
COC(=O)CCc1cccc(S)c1 + ClCl → COC(=O)CC(Cl)c1cccc(S)c1 + Cl	-119
COC(=O)CCc1cccc(S)c1 + C → CCC(=O)OC + Cc1cccc(S)c1	14
COC(=O)CCc1cccc(S)c1 + O[N+](=O)[O-] → COC(=O)CCc1ccc([N+](=O)[O-])c(S)c1 + O	-116
COC(=O)CCc1cccc(S)c1 + ClCl → O=C(CCc1cccc(S)c1)OCCl + Cl	-118
COC(=O)CCc1cccc(S)c1 + C → CCc1cccc(S)c1 + COC(C)=O	14
CC(=O)C(C=O)NC(=O)c1ccccc1 + CN → CN=CC(NC(=O)c1ccccc1)C(C)=O + O	-28
CC(=O)C(C=O)NC(=O)c1ccccc1 + O[N+](=O)[O-] → CC(=O)C(C=O)NC(=O)c1ccccc1[N+](=O)[O-] + O	-104
CC(=O)C(C=O)NC(=O)c1ccccc1 + ClCl → CC(=O)C(C=O)NC(=O)c1ccccc1Cl + Cl	-106
CC(=O)C(C=O)NC(=O)c1ccccc1 + CO → COC(O)C(NC(=O)c1ccccc1)C(C)=O	-61
CC(=O)C(C=O)NC(=O)c1ccccc1 + C → CC(C=O)NC(=O)c1ccccc1 + CC=O	34
CC(=O)C(C=O)NC(=O)c1ccccc1 + ClCl → O=CC(NC(=O)c1ccccc1)C(=O)CCl + Cl	-98
CC(=O)C(C=O)NC(=O)c1ccccc1 + O → CC(=O)C(NC(=O)c1ccccc1)C(O)O	-43
CC(=O)C(C=O)NC(=O)c1ccccc1 + NO → CC(=NO)C(C=O)NC(=O)c1ccccc1 + O	-41
CC(=O)OCOC(=O)C(O)[N+](=O)[O-] + C → CC(=O)OCOC=O + CC(O)[N+](=O)[O-]	6
CC(=O)OCOC(=O)C(O)[N+](=O)[O-] + O → CC(=O)O + O=C(OCO)C(O)[N+](=O)[O-]	-5
CC(=O)OCOC(=O)C(O)[N+](=O)[O-] + O → CC(=O)OCO + O=C(O)C(O)[N+](=O)[O-]	-3
CC(=O)OCOC(=O)C(O)[N+](=O)[O-] + ClCl → O=C(CCl)OCOC(=O)C(O)[N+](=O)[O-] + Cl	-90
CC(=O)OCOC(=O)C(O)[N+](=O)[O-] + ClCl → CC(=O)OCOC(=O)C(O)(Cl)[N+](=O)[O-] + Cl	-100
CC(=O)OCOC(=O)C(O)[N+](=O)[O-] + 3 [H][H] → CC(=O)OCOC(=O)C(N)O + 2 O	-464
CC(=O)OCOC(=O)C(O)[N+](=O)[O-] → CC(=O)OCOC(=O)C(=O)[N+](=O)[O-] + [H][H]	123
CC(=O)OCOC(=O)C(O)[N+](=O)[O-] + C → CC(=O)OCOC(C)=O + O=[N+]([O-])CO	-3